## Calculated enthalpies of isomers (isolated molecules, 298.15 K, machine-learned potential, ±0.011 eV)

### C9H20O3SSi

isomer	enthalpy above the lowest of these (eV)
C[Si](C)(C)[C@@H]1CC[C@@H](S(C)(=O)=O)OC1	0.027
C[Si](C)(C)[C@@H]1CC[C@H](S(C)(=O)=O)OC1	0.000

### C12H13NO2

isomer	enthalpy above the lowest of these (eV)
C[C@@H]1C[C@@H]1/C=C\c1ccc([N+](=O)[O-])cc1	0.120
C[C@@H]1C[C@H]1/C=C\c1ccc([N+](=O)[O-])cc1	0.076
C[C@@H]1C[C@@H]1/C=C/c1ccc([N+](=O)[O-])cc1	0.047
C[C@@H]1C[C@H]1/C=C/c1ccc([N+](=O)[O-])cc1	0.000

### C5H8N2O

isomer	enthalpy above the lowest of these (eV)
COC/N=C/CC#N	1.927
C/N=C(/CO)CC#N	1.518
CC(=O)N[C@@H](C)C#N	0.307
CC(=O)NCCC#N	0.195
N#CCCCC(N)=O	0.000

### C6H8BNO4

isomer	enthalpy above the lowest of these (eV)
N#CCCOC(=O)/C=C/B(O)O	0.118
N#CCCOC(=O)/C=C\B(O)O	0.000